## Calculated bonds broken and formed (gas phase, 298.15 K, bond dissociation enthalpies in kJ/mol, ±1.8 kJ/mol)

C=CC(=O)C=O + Br (hydrogen bromide) → O=CC(=O)Br + C=C (ethylene)
Broken: C-C in C=CC(=O)C=O 396.1, Br-H in Br (hydrogen bromide) 364.7
Formed: C-Br in O=CC(=O)Br 269.6, C-H in C=C (ethylene) 462.1
ΔH = 760.8 - 731.7 = 29.1 kJ/mol